## Tautomers, calculated (isolated molecules, 298.15 K, from a machine-learned potential, ±1.9 kJ/mol)

tautomer A: tautomer B; ΔH (A to B) (kJ/mol); ΔG (A to B) (kJ/mol)
OC(O)=COCc1ccccc1: O=C(O)COCc1ccccc1; -97.9; -95.5
N=C(O)N1CCC(C=O)C1: NC(=O)N1CCC(C=O)C1; -66.3; -65.8
NC(=O)N1CCC(=CO)C1: NC(=O)N1CCC(C=O)C1; -37.2; -36.6
N=C(O)N1CCC(=CO)C1: NC(=O)N1CCC(C=O)C1; -99.4; -99.0
C=C(O)OC(C#N)C[SiH3]: CC(=O)OC(C#N)C[SiH3]; -109.4; -111.6
CC(C)(C)c1ccc[nH]c1=S: CC(C)(C)c1cccnc1S; -1.9; -4.0
CC(O)=CCc1cccc(C#N)c1: CC(=O)CCc1cccc(C#N)c1; -47.7; -47.5
C=C(O)CCc1cccc(C#N)c1: CC(=O)CCc1cccc(C#N)c1; -48.5; -50.5
[O-][N+](O)=CNC=C(O)O: O=C(O)CNC[N+](=O)[O-]; -155.3; -150.0
O=[N+]([O-])CNC=C(O)O: O=C(O)CNC[N+](=O)[O-]; -88.1; -89.1
O=C(O)CNC=[N+]([O-])O: O=C(O)CNC[N+](=O)[O-]; -50.0; -47.8
N#CC1=CC2=CC=CC(C(=O)O)C2=N1: N#Cc1cc2cccc(C(=O)O)c2[nH]1; -169.2; -167.8
CC(O)=NC1CCN(N=C(C)O)C(=O)C1: CC(=O)NC1CCN(NC(C)=O)C(=O)C1; -87.0; -89.3
C=C(O)NN1CCC(N=C(C)O)CC1=O: CC(=O)NC1CCN(NC(C)=O)C(=O)C1; -163.5; -163.7
CC(=O)NC1C=C(O)N(N=C(C)O)CC1: CC(=O)NC1CCN(NC(C)=O)C(=O)C1; -119.5; -119.4
CC(=O)NN1CCC(N=C(C)O)CC1=O: CC(=O)NC1CCN(NC(C)=O)C(=O)C1; -64.0; -62.3
C=C(O)C=C(O)C=CCF: CC(=O)CC(=O)C=CCF; -54.5; -57.7
C=C(O)CC(=O)C=CCF: CC(=O)CC(=O)C=CCF; -45.4; -48.2
CC(O)=CC(=O)C=CCF: CC(=O)CC(=O)C=CCF; 17.7; 14.4
CC(=O)C=C(O)C=CCF: CC(=O)CC(=O)C=CCF; 19.4; 17.8
C=C(O)C(C)CCCN: CC(=O)C(C)CCCN; -50.4; -49.6
CC(O)=C(C)CCCN: CC(=O)C(C)CCCN; -24.2; -26.0
O=C1C(=C2CC2)C=CCC1O: Oc1cccc(C2CC2)c1O; -131.4; -128.5
O=C1CCCC(C2=CC2)=C1O: Oc1cccc(C2CC2)c1O; -163.3; -159.5
O=C1CCC=C(C2CC2)C1=O: Oc1cccc(C2CC2)c1O; -83.8; -79.9
O=C1CC=CC(C2CC2)C1=O: Oc1cccc(C2CC2)c1O; -107.6; -103.5
C=C1C=C(CN)N=C(Br)N1: Cc1cc(CN)nc(Br)n1; -75.0; -78.2
C=C1C=C(CN)NC(Br)=N1: Cc1cc(CN)nc(Br)n1; -74.8; -78.6